A distorted molecule, calculated positions (Å), relaxed positions (Å), forces (eV/Å, ±0.009) and work on the way back, half of force times distance (eV). Atoms in the order of the SMILES, hydrogens last

OCC(CO)CC(F)F

19
positions, relaxed positions, forces, work
O 1.365 -0.357 -1.489 1.365 -0.357 -1.489 0.751 -0.434 -0.791 0.000
C 0.010 0.082 -1.464 0.010 0.082 -1.464 1.299 -0.448 -0.153 0.000
C -0.212 0.532 -0.069 -0.423 0.588 -0.089 -8.374 2.322 -1.054 0.959
C 0.344 1.856 0.282 0.344 1.856 0.282 1.442 0.012 0.134 0.000
O 1.718 1.624 0.516 1.718 1.624 0.516 0.936 0.647 0.333 0.000
C -0.286 -0.444 1.031 -0.286 -0.444 1.031 1.518 -0.966 0.891 0.000
C -0.955 -1.759 0.756 -0.955 -1.759 0.756 -0.063 -0.003 -0.175 0.000
F -0.233 -2.479 -0.162 -0.233 -2.479 -0.162 0.010 0.000 -0.009 0.000
F -0.994 -2.513 1.882 -0.994 -2.513 1.882 0.024 0.125 -0.020 0.000
H 1.387 -1.247 -1.129 1.387 -1.247 -1.129 0.025 -0.032 -0.039 0.000
H -0.648 -0.712 -1.819 -0.648 -0.712 -1.819 -0.090 0.075 0.247 0.000
H -0.051 0.904 -2.176 -0.051 0.904 -2.176 -0.076 0.089 0.179 0.000
H -1.479 0.869 -0.183 -1.479 0.869 -0.183 2.727 -0.709 0.166 0.000
H -0.057 2.279 1.204 -0.057 2.279 1.204 -0.121 -0.214 -0.040 0.000
H 0.204 2.598 -0.513 0.204 2.598 -0.513 -0.127 -0.184 -0.041 0.000
H 2.037 1.072 -0.206 2.037 1.072 -0.206 0.028 0.046 -0.008 0.000
H -0.726 -0.039 1.943 -0.726 -0.039 1.943 -0.001 0.191 -0.208 0.000
H 0.765 -0.640 1.246 0.765 -0.640 1.246 0.069 -0.536 0.592 0.000
H -1.973 -1.679 0.372 -1.973 -1.679 0.372 0.022 0.021 -0.005 0.000

Sum of the work: 0.959 eV. Energy above the relaxed shape: 1.087 eV